Conformers of CSc1cccc(CC(C)=O)c1, computed (gas phase, atoms numbered as in the SMILES, hydrogens last, from a machine-learned potential, ±0.4 kJ/mol):

| conformer | shape | relative energy (kJ/mol) |
| --- | --- | --- |
| 1 | C1-S2-C3-C4 -178°; C6-C7-C8-C9 116°; C7-C8-C9-C10 -77° | 0.00 |
| 2 | C1-S2-C3-C4 0°; C6-C7-C8-C9 64°; C7-C8-C9-C10 75° | 1.53 |
| 3 | C1-S2-C3-C4 0°; C6-C7-C8-C9 68°; C7-C8-C9-C10 76° | 1.55 |
| 4 | C1-S2-C3-C4 119°; C6-C7-C8-C9 66°; C7-C8-C9-C10 63° | 6.75 |